Conformers, computed (isolated molecules, atoms numbered as in the SMILES, hydrogens last, machine-learned potential, ±0.4 kJ/mol)

**COCC(=N)OCc1ccc([N+](=O)[O-])cc1**

conformer,shape,relative energy (kJ/mol)
1,C1-O2-C3-C4 -177°; O2-C3-C4-N5 3°; C3-C4-O6-C7 -177°; C4-O6-C7-C8 84°; O6-C7-C8-C9 76°; hydrogen bond N5-H···O2 2.21 Å,0.00
2,C1-O2-C3-C4 82°; O2-C3-C4-N5 12°; C3-C4-O6-C7 -174°; C4-O6-C7-C8 76°; O6-C7-C8-C9 57°,1.82
3,C1-O2-C3-C4 63°; O2-C3-C4-N5 -128°; C3-C4-O6-C7 -174°; C4-O6-C7-C8 78°; O6-C7-C8-C9 65°,10.81
4,C1-O2-C3-C4 65°; O2-C3-C4-N5 -138°; C3-C4-O6-C7 -179°; C4-O6-C7-C8 172°; O6-C7-C8-C9 -12°,12.77
5,C1-O2-C3-C4 -64°; O2-C3-C4-N5 134°; C3-C4-O6-C7 -177°; C4-O6-C7-C8 80°; O6-C7-C8-C9 66°,13.50

**COCCC(=N)OCC1CCC1**

conformer,shape,relative energy (kJ/mol)
1,C1-O2-C3-C4 -178°; O2-C3-C4-C5 -68°; C3-C4-C5-N6 24°; C4-C5-O7-C8 -177°; C5-O7-C8-C9 178°; hydrogen bond N6-H···O2 2.20 Å,0.00
2,C1-O2-C3-C4 -174°; O2-C3-C4-C5 62°; C3-C4-C5-N6 -126°; C4-C5-O7-C8 -178°; C5-O7-C8-C9 176°,0.49
3,C1-O2-C3-C4 -177°; O2-C3-C4-C5 63°; C3-C4-C5-N6 -119°; C4-C5-O7-C8 -179°; C5-O7-C8-C9 -82°,2.65
4,C1-O2-C3-C4 179°; O2-C3-C4-C5 -179°; C3-C4-C5-N6 110°; C4-C5-O7-C8 179°; C5-O7-C8-C9 178°,2.67
5,C1-O2-C3-C4 180°; O2-C3-C4-C5 -179°; C3-C4-C5-N6 112°; C4-C5-O7-C8 179°; C5-O7-C8-C9 176°,2.90

**COCCC(=N)OCC=O**

conformer,shape,relative energy (kJ/mol)
1,C1-O2-C3-C4 -180°; O2-C3-C4-C5 -68°; C3-C4-C5-N6 27°; C4-C5-O7-C8 -172°; C5-O7-C8-C9 74°; hydrogen bond N6-H···O2 2.18 Å,0.00
2,C1-O2-C3-C4 -180°; O2-C3-C4-C5 -180°; C3-C4-C5-N6 105°; C4-C5-O7-C8 169°; C5-O7-C8-C9 -74°,1.03
3,C1-O2-C3-C4 -64°; O2-C3-C4-C5 -57°; C3-C4-C5-N6 14°; C4-C5-O7-C8 -170°; C5-O7-C8-C9 72°; hydrogen bond N6-H···O2 2.17 Å,1.81
4,C1-O2-C3-C4 179°; O2-C3-C4-C5 67°; C3-C4-C5-N6 -27°; C4-C5-O7-C8 177°; C5-O7-C8-C9 179°; hydrogen bond N6-H···O2 2.18 Å,1.82
5,C1-O2-C3-C4 -179°; O2-C3-C4-C5 -180°; C3-C4-C5-N6 114°; C4-C5-O7-C8 -179°; C5-O7-C8-C9 -70°,2.37

**COCCC(=N)OCCC(=O)O**

conformer,shape,relative energy (kJ/mol)
1,C1-O2-C3-C4 180°; O2-C3-C4-C5 68°; C3-C4-C5-N6 -25°; C4-C5-O7-C8 177°; C5-O7-C8-C9 82°; hydrogen bond N6-H···O2 2.18 Å,0.00
2,C1-O2-C3-C4 -179°; O2-C3-C4-C5 -68°; C3-C4-C5-N6 26°; C4-C5-O7-C8 -177°; C5-O7-C8-C9 80°; hydrogen bond N6-H···O2 2.18 Å,0.19
3,C1-O2-C3-C4 180°; O2-C3-C4-C5 57°; C3-C4-C5-N6 80°; C4-C5-O7-C8 174°; C5-O7-C8-C9 -82°; hydrogen bond O12-H···O2 1.92 Å,0.81
4,C1-O2-C3-C4 -179°; O2-C3-C4-C5 -177°; C3-C4-C5-N6 107°; C4-C5-O7-C8 173°; C5-O7-C8-C9 -78°,1.64
5,C1-O2-C3-C4 -180°; O2-C3-C4-C5 180°; C3-C4-C5-N6 110°; C4-C5-O7-C8 173°; C5-O7-C8-C9 -177°,1.98

**COCCC(=N)OCCc1ccccc1**

conformer,shape,relative energy (kJ/mol)
1,C1-O2-C3-C4 169°; O2-C3-C4-C5 -61°; C3-C4-C5-N6 123°; C4-C5-O7-C8 172°; C5-O7-C8-C9 -171°,0.00
2,C1-O2-C3-C4 -179°; O2-C3-C4-C5 -67°; C3-C4-C5-N6 21°; C4-C5-O7-C8 -175°; C5-O7-C8-C9 173°; hydrogen bond N6-H···O2 2.21 Å,5.34
3,C1-O2-C3-C4 179°; O2-C3-C4-C5 178°; C3-C4-C5-N6 -116°; C4-C5-O7-C8 -179°; C5-O7-C8-C9 -82°,6.88
4,C1-O2-C3-C4 -68°; O2-C3-C4-C5 -60°; C3-C4-C5-N6 18°; C4-C5-O7-C8 -177°; C5-O7-C8-C9 81°; hydrogen bond N6-H···O2 2.17 Å,7.59
5,C1-O2-C3-C4 -76°; O2-C3-C4-C5 -176°; C3-C4-C5-N6 108°; C4-C5-O7-C8 177°; C5-O7-C8-C9 -82°,11.34

**COCCC(=N)OC[S@@](C)=O**

conformer,shape,relative energy (kJ/mol)
1,C1-O2-C3-C4 178°; O2-C3-C4-C5 -61°; C3-C4-C5-N6 120°; C4-C5-O7-C8 178°; C5-O7-C8-S9 87°,0.00
2,C1-O2-C3-C4 -180°; O2-C3-C4-C5 -68°; C3-C4-C5-N6 29°; C4-C5-O7-C8 178°; C5-O7-C8-S9 -173°; hydrogen bond N6-H···O2 2.18 Å,1.08